Distorted molecules: calculated positions (Å) and forces (eV/Å, ±0.009); atoms in the order of the SMILES, hydrogens last

CC(C)c1cccc(S)c1:

Energy above the relaxed shape: 7.66 eV

atom x y z Fx Fy Fz
C1 -0.72 -1.94 -1.59 -11.19 9.40 -4.91
C2 -1.04 -0.31 -1.29 1.35 -2.81 0.83
C3 -2.53 -0.13 -0.81 6.17 2.88 3.31
C4 0.03 -0.03 0.03 -0.79 7.53 -9.65
C5 -0.06 -0.48 1.25 -5.72 -5.49 -2.73
C6 0.70 -0.18 2.19 6.41 0.94 8.45
C7 1.73 0.66 1.94 4.34 5.79 -0.91
C8 1.88 1.48 0.78 -4.36 -0.87 -4.73
S9 2.93 2.83 0.23 1.45 -1.59 4.21
C10 0.81 1.23 -0.37 1.57 -4.06 4.08
H11 -0.96 -2.59 -0.99 -1.93 -6.30 7.33
H12 -1.60 -2.13 -2.42 2.38 0.17 1.39
H13 0.08 -1.94 -1.99 10.05 -0.69 -4.85
H14 -0.82 0.33 -2.35 -0.11 -1.65 3.25
H15 -2.53 -0.74 0.07 -0.88 -0.64 0.44
H16 -2.46 0.93 -0.42 -1.11 -1.03 -0.66
H17 -3.18 -0.33 -1.53 -3.13 -0.77 -2.95
H18 -0.62 -1.38 1.36 -1.07 -0.33 0.21
H19 0.81 -0.68 3.23 -0.91 0.53 -1.82
H20 2.58 1.12 2.55 -1.46 -1.76 0.59
H21 3.72 2.67 1.54 -1.15 0.75 -2.65
H22 0.84 1.53 -1.46 0.09 0.02 1.76

C=C(O)Cc1ccc([N+](=O)[O-])cc1:

Energy above the relaxed shape: 1.05 eV

atom x y z Fx Fy Fz
C1 2.03 -0.64 1.68 0.00 -0.03 0.01
C2 1.34 -1.76 1.47 -0.01 0.01 -0.01
O3 1.64 -2.97 2.03 0.00 0.00 0.01
C4 0.12 -1.91 0.60 0.01 0.00 0.00
C5 -0.31 -0.64 -0.06 0.01 -0.01 0.03
C6 -1.21 0.22 0.57 0.00 0.00 -0.01
C7 -1.60 1.41 -0.03 -0.08 0.09 0.07
C8 -1.08 1.73 -1.27 0.17 0.41 -0.73
N9 -1.49 2.98 -1.92 1.40 1.28 -3.81
O10 -0.92 3.29 -3.23 -2.48 -1.30 5.67
O11 -2.29 3.69 -1.32 0.98 -0.46 -1.18
C12 -0.19 0.89 -1.93 0.08 -0.08 -0.05
C13 0.19 -0.29 -1.32 -0.01 0.03 -0.03
H14 2.90 -0.64 2.33 0.00 0.00 0.01
H15 1.73 0.28 1.21 -0.01 0.03 -0.02
H16 2.42 -2.87 2.59 0.00 0.00 -0.01
H17 0.34 -2.68 -0.14 0.00 0.00 0.00
H18 -0.68 -2.31 1.22 -0.01 -0.01 0.01
H19 -1.60 -0.04 1.54 0.00 0.01 0.00
H20 -2.30 2.09 0.45 -0.01 -0.02 0.03
H21 0.19 1.18 -2.90 -0.03 0.05 0.01
H22 0.89 -0.95 -1.81 -0.01 0.00 0.00

O=[N+]([O-])c1ccc([C@H](Br)CCCCl)cc1:

Energy above the relaxed shape: 1.12 eV

atom x y z Fx Fy Fz
O1 -0.56 -4.88 2.15 -0.67 -0.44 -0.19
N2 -1.34 -4.30 1.40 0.49 0.11 0.59
O3 -2.46 -4.63 1.08 -0.56 -1.13 0.29
C4 -0.91 -3.05 0.88 2.76 1.72 -0.61
C5 -1.75 -2.37 -0.01 0.38 1.20 0.31
C6 -1.29 -1.14 -0.51 1.37 1.60 -0.26
C7 0.01 -0.61 -0.23 0.01 -2.28 1.59
C8 0.48 0.69 -0.78 0.76 -0.18 1.79
Br9 2.19 0.47 -1.77 -0.40 -0.11 0.17
C10 0.68 1.77 0.32 0.34 -0.93 -2.74
C11 1.11 3.07 -0.27 3.02 1.75 4.02
C12 0.32 3.67 -1.30 -1.37 1.17 -3.43
Cl13 -1.40 3.79 -0.87 -0.39 -0.12 0.15
C14 0.86 -1.34 0.70 -0.36 -0.89 -0.87
C15 0.47 -2.60 1.22 -2.63 0.69 -1.03
H16 -2.77 -2.69 -0.25 0.65 -0.19 0.27
H17 -1.89 -0.43 -1.14 0.06 -1.20 0.41
H18 -0.19 1.02 -1.50 -1.14 0.64 -1.42
H19 1.39 1.39 0.98 1.49 -0.43 1.12
H20 -0.19 1.87 0.90 -1.68 0.16 0.52
H21 2.20 3.05 -0.58 -1.18 -0.16 0.08
H22 1.13 3.81 0.62 0.05 -0.94 -1.15
H23 0.38 3.06 -2.21 -0.24 0.16 0.18
H24 0.57 4.70 -1.64 0.31 -0.85 0.68
H25 1.91 -1.05 0.86 -0.68 0.17 -0.04
H26 1.10 -3.23 1.86 -0.41 0.47 -0.42

O[C@H](/C=C/F)C1CCC1:

Energy above the relaxed shape: 0.18 eV

atom x y z Fx Fy Fz
O1 -0.75 2.12 -0.35 -0.09 0.17 -0.51
C2 -0.49 0.74 -0.60 -1.32 -0.29 1.28
C3 -1.81 0.02 -0.94 2.40 -0.03 -2.02
C4 -1.91 -0.60 -2.12 -0.46 0.56 0.99
F5 -3.05 -1.25 -2.45 0.30 0.01 -0.15
C6 0.10 0.19 0.70 -0.47 0.18 -1.04
C7 0.70 -1.21 0.63 -0.42 -1.02 0.82
C8 1.84 -0.72 1.54 0.27 -0.55 1.19
C9 1.47 0.70 1.13 1.18 1.08 -0.76
H10 -1.21 2.50 -1.11 0.23 -0.23 0.34
H11 0.23 0.61 -1.39 0.20 -0.02 -0.37
H12 -2.59 0.04 -0.25 -1.11 -0.02 1.03
H13 -1.16 -0.60 -2.89 -0.10 -0.18 0.03
H14 -0.62 0.31 1.51 -0.09 -0.10 0.00
H15 1.04 -1.48 -0.36 0.22 0.16 -0.51
H16 0.10 -2.06 0.98 0.15 0.36 -0.03
H17 1.59 -0.88 2.62 0.15 0.01 -0.87
H18 2.87 -1.07 1.38 -0.42 0.12 -0.07
H19 2.08 1.01 0.24 -0.56 -0.20 0.59
H20 1.53 1.50 1.86 -0.05 -0.01 0.07

COC[C@H]1N[C@@H]1OC(C)=O:

Energy above the relaxed shape: 1.28 eV

atom x y z Fx Fy Fz
C1 2.51 0.63 -2.42 1.01 2.21 -1.79
O2 1.29 0.74 -1.78 -0.60 -0.86 -0.47
C3 1.45 0.97 -0.43 2.66 1.63 1.33
C4 0.18 1.01 0.31 -3.01 -0.75 -2.96
N5 -1.01 1.54 -0.47 -1.08 -1.18 5.03
C6 -1.00 0.12 -0.13 5.91 0.57 -3.54
O7 -1.80 -0.37 0.76 -3.98 -1.83 4.11
C8 -1.47 -1.47 1.58 1.46 0.61 -2.50
C9 -2.57 -1.89 2.44 0.55 2.10 2.84
O10 -0.41 -2.03 1.49 -0.20 0.44 0.10
H11 3.19 -0.15 -2.08 -0.10 -0.19 0.47
H12 3.02 1.65 -2.39 -0.14 -1.14 0.43
H13 2.39 0.51 -3.52 -0.50 -0.36 0.72
H14 2.00 2.01 -0.29 -0.87 -1.68 -0.15
H15 2.12 0.22 0.05 -0.21 0.27 -0.36
H16 0.16 1.29 1.30 0.25 0.64 1.59
H17 -0.80 1.63 -1.39 1.01 0.28 -3.64
H18 -0.68 -0.61 -0.94 -0.68 1.04 0.80
H19 -2.84 -0.95 3.05 0.24 -1.65 -0.74
H20 -2.18 -2.68 3.11 -0.56 0.42 -0.48
H21 -3.43 -2.14 1.90 -1.14 -0.57 -0.79

CCCOC(=O)/C=C/c1ccc(N)cc1:

Energy above the relaxed shape: 2.85 eV

atom x y z Fx Fy Fz
C1 0.99 -3.31 -3.90 0.03 -0.02 0.02
C2 1.76 -2.05 -4.25 0.01 0.01 0.02
C3 1.03 -0.78 -3.88 0.02 -0.02 -0.01
O4 0.90 -0.77 -2.45 -0.02 0.02 0.05
C5 0.21 0.28 -1.95 0.02 -0.02 -0.05
O6 -0.26 1.15 -2.64 0.00 -0.01 0.03
C7 0.13 0.19 -0.48 -0.01 0.01 0.02
C8 -0.52 1.15 0.20 -0.11 0.21 -0.13
C9 -0.70 1.22 1.65 0.04 0.14 -1.52
C10 -1.41 2.30 2.19 -0.06 0.13 -0.21
C11 -1.61 2.42 3.56 -0.81 1.28 0.23
C12 -1.10 1.46 4.43 -3.66 5.93 1.22
N13 -1.34 1.54 5.80 0.36 -0.67 -0.21
C14 -0.51 0.60 3.70 5.06 -9.86 10.13
C15 -0.20 0.26 2.53 0.46 0.41 -7.80
H16 1.54 -4.20 -4.19 -0.01 0.01 0.00
H17 0.81 -3.36 -2.83 0.00 0.00 -0.01
H18 0.02 -3.32 -4.40 -0.01 0.00 -0.01
H19 1.95 -2.01 -5.33 0.00 0.00 -0.01
H20 2.74 -2.05 -3.76 -0.02 0.00 -0.01
H21 1.57 0.11 -4.19 0.00 0.00 0.00
H22 0.04 -0.75 -4.32 -0.01 0.00 -0.01
H23 0.60 -0.65 -0.01 0.02 -0.02 0.00
H24 -0.96 1.95 -0.38 0.01 -0.02 -0.03
H25 -1.81 3.05 1.53 0.02 -0.03 0.03
H26 -2.16 3.26 3.95 -0.08 0.14 -0.13
H27 -1.53 2.47 6.14 0.03 0.03 -0.15
H28 -0.67 1.06 6.38 0.06 -0.12 -0.02
H29 0.00 -0.38 4.56 -1.27 2.44 -1.99
H30 0.36 -0.59 2.16 -0.06 0.00 0.56